Computed conformers of C=C(C)/C=C/Oc1ccccc1 (isolated molecules, atoms numbered as in the SMILES, hydrogens last, machine-learned potential, ±0.4 kJ/mol)

conformer	shape	energy above the lowest (kJ/mol)
1	C1-C2-C4-C5 -179°; C4-C5-O6-C7 153°; C5-O6-C7-C8 153°	0.00
2	C1-C2-C4-C5 178°; C4-C5-O6-C7 6°; C5-O6-C7-C8 -112°	3.47
3	C1-C2-C4-C5 -38°; C4-C5-O6-C7 150°; C5-O6-C7-C8 155°	10.52
4	C1-C2-C4-C5 -39°; C4-C5-O6-C7 -4°; C5-O6-C7-C8 -82°	13.84